## Bond lengths and angles, calculated (isolated molecules, atoms numbered as in the SMILES, hydrogens last)

### CO[C@H]1CCC[C@@]2(CN)CCC[C@H]12

bond,length (Å)
C1-O2,1.409
O2-C3,1.419
C3-C4,1.531
C4-C5,1.531
C5-C6,1.531
C6-C7,1.524
C7-C8,1.546
C8-N9,1.459
C7-C10,1.531
C10-C11,1.548
C11-C12,1.551
C12-C13,1.526
C13-C3,1.511
C13-C7,1.539

angle,value (degrees)
C1-O2-C3,113.3
O2-C3-C4,111.7
O2-C3-C13,107.4
C4-C3-C13,108.7
C3-C4-C5,113.1
C4-C5-C6,112.2
C5-C6-C7,110.7
C6-C7-C8,111.2
C6-C7-C10,116.1
C6-C7-C13,108.4
C8-C7-C10,109.1
C8-C7-C13,111.7
C10-C7-C13,99.8
C7-C8-N9,116.5

### CO[C@H]1CCC[C@@]2(CN)CCC[C@@H]12

bond,length (Å)
C1-O2,1.408
O2-C3,1.420
C3-C4,1.517
C4-C5,1.524
C5-C6,1.525
C6-C7,1.533
C7-C8,1.534
C8-N9,1.458
C7-C10,1.533
C10-C11,1.537
C11-C12,1.546
C12-C13,1.537
C13-C3,1.529
C13-C7,1.544

angle,value (degrees)
C1-O2-C3,113.5
O2-C3-C4,106.7
O2-C3-C13,112.3
C4-C3-C13,112.6
C3-C4-C5,111.2
C4-C5-C6,110.5
C5-C6-C7,112.9
C6-C7-C8,111.9
C6-C7-C10,110.2
C6-C7-C13,110.3
C8-C7-C10,111.7
C8-C7-C13,111.0
C10-C7-C13,101.3
C7-C8-N9,117.2

### CO[C@H]1CCC[C@]2(Cl)CCCN[C@@H]12

bond,length (Å)
C1-O2,1.409
O2-C3,1.417
C3-C4,1.527
C4-C5,1.525
C5-C6,1.523
C6-C7,1.522
C7-Cl8,1.815
C7-C9,1.526
C9-C10,1.525
C10-C11,1.528
C11-N12,1.461
N12-C13,1.448
C13-C3,1.523
C13-C7,1.541

angle,value (degrees)
C1-O2-C3,112.7
O2-C3-C4,111.9
O2-C3-C13,108.9
C4-C3-C13,111.0
C3-C4-C5,111.9
C4-C5-C6,110.7
C5-C6-C7,112.1
C6-C7-Cl8,107.8
C6-C7-C9,112.6
C6-C7-C13,110.6
Cl8-C7-C9,106.8
Cl8-C7-C13,110.7
C9-C7-C13,108.3
C7-C9-C10,111.9

### CO[C@H]1CCC[C@@]2(Cl)CCCN[C@H]12

bond,length (Å)
C1-O2,1.410
O2-C3,1.426
C3-C4,1.532
C4-C5,1.522
C5-C6,1.534
C6-C7,1.539
C7-Cl8,1.821
C7-C9,1.526
C9-C10,1.522
C10-C11,1.519
C11-N12,1.457
N12-C13,1.451
C13-C3,1.522
C13-C7,1.525

angle,value (degrees)
C1-O2-C3,112.5
O2-C3-C4,112.1
O2-C3-C13,105.0
C4-C3-C13,112.5
C3-C4-C5,111.1
C4-C5-C6,111.2
C5-C6-C7,113.5
C6-C7-Cl8,108.8
C6-C7-C9,111.7
C6-C7-C13,109.9
Cl8-C7-C9,107.3
Cl8-C7-C13,108.8
C9-C7-C13,110.2
C7-C9-C10,112.6

### CO[C@H]1CCC[C@]23OCSC[C@H]2CC[C@]13C(N)=O

bond,length (Å)
C1-O2,1.410
O2-C3,1.419
C3-C4,1.521
C4-C5,1.525
C5-C6,1.528
C6-C7,1.525
C7-O8,1.436
O8-C9,1.399
C9-S10,1.808
S10-C11,1.807
C11-C12,1.525
C12-C13,1.538
C13-C14,1.541
C14-C15,1.540
C15-C16,1.532
C16-N17,1.361
C16=O18,1.218
C15-C3,1.541
C12-C7,1.542
C15-C7,1.546

angle,value (degrees)
C1-O2-C3,113.4
O2-C3-C4,112.8
O2-C3-C15,106.2
C4-C3-C15,112.7
C3-C4-C5,110.6
C4-C5-C6,111.8
C5-C6-C7,112.3
C6-C7-O8,111.4
C6-C7-C12,113.9
C6-C7-C15,114.4
O8-C7-C12,110.6
O8-C7-C15,102.9
C12-C7-C15,102.8
C7-O8-C9,115.9

### CO[C@H]1CCC[C@]23OCSC[C@@H]2CC[C@@]13C(N)=O

bond,length (Å)
C1-O2,1.408
O2-C3,1.413
C3-C4,1.550
C4-C5,1.539
C5-C6,1.550
C6-C7,1.536
C7-O8,1.453
O8-C9,1.419
C9-S10,1.832
S10-C11,1.843
C11-C12,1.507
C12-C13,1.528
C13-C14,1.543
C14-C15,1.545
C15-C16,1.549
C16-N17,1.368
C16=O18,1.217
C15-C3,1.533
C12-C7,1.548
C15-C7,1.560

angle,value (degrees)
C1-O2-C3,112.2
O2-C3-C4,113.9
O2-C3-C15,108.9
C4-C3-C15,108.8
C3-C4-C5,113.1
C4-C5-C6,114.8
C5-C6-C7,108.6
C6-C7-O8,103.5
C6-C7-C12,125.5
C6-C7-C15,108.2
O8-C7-C12,104.7
O8-C7-C15,111.3
C12-C7-C15,103.5
C7-O8-C9,113.8